Electron affinities of radicals (calculated, gas phase, 298.15 K, ±0.5 kcal/mol)

radical: anion | electron affinity (kcal/mol)
CC(C)C(C[O])CP(C)C: CC(C)C(C[O-])CP(C)C | 51.0
CC(C)C(C[O])Cc1ccc(C#N)cc1: CC(C)C(C[O-])Cc1ccc(C#N)cc1 | 58.2
CC(C)C(C[O])Cc1cccs1: CC(C)C(C[O-])Cc1cccs1 | 50.6
CC(C)CC(C[O])C(C)(C)C: CC(C)CC(C[O-])C(C)(C)C | 47.2
CC(C)C[C](CO)C(N)=O: CC(C)C[C-](CO)C(N)=O | 41.8
CC(C)CC(CO)C([NH])=O: CC(C)CC(CO)C([NH-])=O | 78.2
CC(C)CC(C[O])c1ccc(F)cc1: CC(C)CC(C[O-])c1ccc(F)cc1 | 52.5
CC(C)CC([S])CO: CC(C)CC([S-])CO | 60.3
C[C](C=O)CO: C[C-](C=O)CO | 46.5
CC(C=O)C[O]: CC(C=O)C[O-] | 53.2